**Effects of one substituent (computed, gas phase, 298.15 K, ±0.02 eV)**

Bond dissociation enthalpy

substituent: molecule | product | bond dissociation enthalpy (eV)
- fluoro: FN1CCC(Cc2ccccc2)CC1 | FN1C[CH]C(Cc2ccccc2)CC1 + [H] | 4.360
- tert-butyl: CC(C)(C)N1CCC(Cc2ccccc2)CC1 | CC(C)(C)N1C[CH]C(Cc2ccccc2)CC1 + [H] | 4.361
- bromo: BrN1CCC(Cc2ccccc2)CC1 | BrN1C[CH]C(Cc2ccccc2)CC1 + [H] | 4.362
- mercapto: SN1CCC(Cc2ccccc2)CC1 | SN1C[CH]C(Cc2ccccc2)CC1 + [H] | 4.364
- formyl: O=CN1CCC(Cc2ccccc2)CC1 | O=CN1C[CH]C(Cc2ccccc2)CC1 + [H] | 4.290
- acetamido: CC(=O)NN1CCC(Cc2ccccc2)CC1 | CC(=O)NN1C[CH]C(Cc2ccccc2)CC1 + [H] | 4.364
- ethyl: CCN1CCC(Cc2ccccc2)CC1 | CCN1C[CH]C(Cc2ccccc2)CC1 + [H] | 4.358
- isopropyl: CC(C)N1CCC(Cc2ccccc2)CC1 | CC(C)N1C[CH]C(Cc2ccccc2)CC1 + [H] | 4.372
- acetoxy: CC(=O)ON1CCC(Cc2ccccc2)CC1 | CC(=O)ON1C[CH]C(Cc2ccccc2)CC1 + [H] | 4.307
- carboxy: O=C(O)N1CCC(Cc2ccccc2)CC1 | O=C(O)N1C[CH]C(Cc2ccccc2)CC1 + [H] | 4.371
- aminomethyl: NCN1CCC(Cc2ccccc2)CC1 | NCN1C[CH]C(Cc2ccccc2)CC1 + [H] | 4.361
- dimethylamino: CN(C)N1CCC(Cc2ccccc2)CC1 | CN(C)N1C[CH]C(Cc2ccccc2)CC1 + [H] | 4.360

Deprotonation enthalpy

substituent: molecule | product | deprotonation enthalpy (eV)
- nitro: C#Cc1cccc(NC[N+](=O)[O-])c1 | C#Cc1cccc(N[CH-][N+](=O)[O-])c1 | 14.984
- formyl: C#Cc1cccc(NCC=O)c1 | C#Cc1cccc(N[CH-]C=O)c1 | 15.146
- methylsulfonyl: C#Cc1cccc(NCS(C)(=O)=O)c1 | C#Cc1cccc(N[CH-]S(C)(=O)=O)c1 | 15.480
- cyano: C#Cc1cccc(NCC#N)c1 | C#Cc1cccc(N[CH-]C#N)c1 | 15.598
- carboxy: C#Cc1cccc(NCC(=O)O)c1 | C#Cc1cccc(N[CH-]C(=O)O)c1 | 15.439
- acetyl: C#Cc1cccc(NCC(C)=O)c1 | C#Cc1cccc(N[CH-]C(C)=O)c1 | 15.265
- carbamoyl: C#Cc1cccc(NCC(N)=O)c1 | C#Cc1cccc(N[CH-]C(N)=O)c1 | 15.774
- methoxycarbonyl: C#Cc1cccc(NCC(=O)OC)c1 | C#Cc1cccc(N[CH-]C(=O)OC)c1 | 15.576